# Computed conformers (gas phase, atoms numbered as in the SMILES, hydrogens last, from a machine-learned potential, ±0.1 kcal/mol)

## C=C(C)c1ccc(-c2ccc(OC)cc2)[nH]1

{"conformer": "1", "shape": "C1-C2-C4-C5 -175°; C6-C7-C8-C9 -26°; C10-C11-O12-C13 -179°", "energy_above_the_lowest_kcal_per_mol": 0.00}
{"conformer": "2", "shape": "C1-C2-C4-C5 -176°; C6-C7-C8-C9 150°; C10-C11-O12-C13 -179°", "energy_above_the_lowest_kcal_per_mol": 0.03}
{"conformer": "3", "shape": "C1-C2-C4-C5 5°; C6-C7-C8-C9 155°; C10-C11-O12-C13 -178°", "energy_above_the_lowest_kcal_per_mol": 1.39}
{"conformer": "4", "shape": "C1-C2-C4-C5 -3°; C6-C7-C8-C9 -26°; C10-C11-O12-C13 -179°", "energy_above_the_lowest_kcal_per_mol": 1.41}

## CC(=O)[C@@]12CC[C@@H]1[C@H](Cl)N(C(F)(F)OC(F)(F)F)C2

{"conformer": "1", "shape": "C1-C2-C4-C5 -165°; C8-N10-C11-F12 157°; N10-C11-O14-C15 163°; C11-O14-C15-F16 163°", "energy_above_the_lowest_kcal_per_mol": 0.00}
{"conformer": "2", "shape": "C1-C2-C4-C5 71°; C8-N10-C11-F12 162°; N10-C11-O14-C15 -161°; C11-O14-C15-F16 78°", "energy_above_the_lowest_kcal_per_mol": 0.04}
{"conformer": "3", "shape": "C1-C2-C4-C5 74°; C8-N10-C11-F12 170°; N10-C11-O14-C15 -163°; C11-O14-C15-F16 -163°", "energy_above_the_lowest_kcal_per_mol": 0.54}
{"conformer": "4", "shape": "C1-C2-C4-C5 72°; C8-N10-C11-F12 172°; N10-C11-O14-C15 162°; C11-O14-C15-F16 43°", "energy_above_the_lowest_kcal_per_mol": 0.72}
{"conformer": "5", "shape": "C1-C2-C4-C5 58°; C8-N10-C11-F12 84°; N10-C11-O14-C15 50°; C11-O14-C15-F16 41°", "energy_above_the_lowest_kcal_per_mol": 0.96}

## CC(=O)NCN([C@@H]1CCSS1)[C@@H]1Cc2cnsc21

{"conformer": "1", "shape": "C1-C2-N4-C5 -178°; C2-N4-C5-N6 -102°; N4-C5-N6-C7 72°; C5-N6-C7-C8 -161°; C5-N6-C12-C13 64°", "energy_above_the_lowest_kcal_per_mol": 0.00}
{"conformer": "2", "shape": "C1-C2-N4-C5 -174°; C2-N4-C5-N6 84°; N4-C5-N6-C7 -141°; C5-N6-C7-C8 68°; C5-N6-C12-C13 56°", "energy_above_the_lowest_kcal_per_mol": 0.32}
{"conformer": "3", "shape": "C1-C2-N4-C5 178°; C2-N4-C5-N6 83°; N4-C5-N6-C7 75°; C5-N6-C7-C8 -160°; C5-N6-C12-C13 63°", "energy_above_the_lowest_kcal_per_mol": 0.57}
{"conformer": "4", "shape": "C1-C2-N4-C5 -172°; C2-N4-C5-N6 95°; N4-C5-N6-C7 99°; C5-N6-C7-C8 67°; C5-N6-C12-C13 55°", "energy_above_the_lowest_kcal_per_mol": 2.56}
{"conformer": "5", "shape": "C1-C2-N4-C5 171°; C2-N4-C5-N6 -73°; N4-C5-N6-C7 136°; C5-N6-C7-C8 -165°; C5-N6-C12-C13 130°", "energy_above_the_lowest_kcal_per_mol": 2.84}

## CC(=O)NCN([C@@H]1CCSS1)[C@H]1Cc2cnsc21

{"conformer": "1", "shape": "C1-C2-N4-C5 175°; C2-N4-C5-N6 -72°; N4-C5-N6-C7 118°; C5-N6-C7-C8 -152°; C5-N6-C12-C13 -53°", "energy_above_the_lowest_kcal_per_mol": 0.00}
{"conformer": "2", "shape": "C1-C2-N4-C5 -173°; C2-N4-C5-N6 87°; N4-C5-N6-C7 -139°; C5-N6-C7-C8 68°; C5-N6-C12-C13 -154°", "energy_above_the_lowest_kcal_per_mol": 0.51}
{"conformer": "3", "shape": "C1-C2-N4-C5 -179°; C2-N4-C5-N6 -102°; N4-C5-N6-C7 -155°; C5-N6-C7-C8 77°; C5-N6-C12-C13 76°", "energy_above_the_lowest_kcal_per_mol": 0.68}
{"conformer": "4", "shape": "C1-C2-N4-C5 178°; C2-N4-C5-N6 -99°; N4-C5-N6-C7 -103°; C5-N6-C7-C8 61°; C5-N6-C12-C13 -58°", "energy_above_the_lowest_kcal_per_mol": 1.84}
{"conformer": "5", "shape": "C1-C2-N4-C5 177°; C2-N4-C5-N6 101°; N4-C5-N6-C7 -70°; C5-N6-C7-C8 -58°; C5-N6-C12-C13 -74°", "energy_above_the_lowest_kcal_per_mol": 3.40}

## OCCCO[SiH2]F

{"conformer": "1", "shape": "H8-O1-C2-C3 -104°; O1-C2-C3-C4 58°; C2-C3-C4-O5 60°; C3-C4-O5-Si6 -119°; C4-O5-Si6-F7 68°", "energy_above_the_lowest_kcal_per_mol": 0.00}
{"conformer": "2", "shape": "H8-O1-C2-C3 49°; O1-C2-C3-C4 -75°; C2-C3-C4-O5 59°; C3-C4-O5-Si6 161°; C4-O5-Si6-F7 68°; hydrogen bond O1-H···O5 2.06 Å", "energy_above_the_lowest_kcal_per_mol": 0.59}
{"conformer": "3", "shape": "H8-O1-C2-C3 -175°; O1-C2-C3-C4 61°; C2-C3-C4-O5 63°; C3-C4-O5-Si6 -162°; C4-O5-Si6-F7 -72°", "energy_above_the_lowest_kcal_per_mol": 0.88}
{"conformer": "4", "shape": "H8-O1-C2-C3 -77°; O1-C2-C3-C4 50°; C2-C3-C4-O5 47°; C3-C4-O5-Si6 93°; C4-O5-Si6-F7 -72°", "energy_above_the_lowest_kcal_per_mol": 1.28}
{"conformer": "5", "shape": "H8-O1-C2-C3 -177°; O1-C2-C3-C4 -61°; C2-C3-C4-O5 -176°; C3-C4-O5-Si6 -95°; C4-O5-Si6-F7 73°", "energy_above_the_lowest_kcal_per_mol": 1.81}

## O=C(OCCl)c1cccc(-c2ccccc2)c1

{"conformer": "1", "shape": "O1-C2-O3-C4 -3°; C2-O3-C4-Cl5 -85°; O1-C2-C6-C7 -1°; C9-C10-C11-C12 -37°", "energy_above_the_lowest_kcal_per_mol": 0.00}
{"conformer": "2", "shape": "O1-C2-O3-C4 4°; C2-O3-C4-Cl5 85°; O1-C2-C6-C7 -175°; C9-C10-C11-C12 -37°", "energy_above_the_lowest_kcal_per_mol": 0.01}
{"conformer": "3", "shape": "O1-C2-O3-C4 -3°; C2-O3-C4-Cl5 -85°; O1-C2-C6-C7 178°; C9-C10-C11-C12 141°", "energy_above_the_lowest_kcal_per_mol": 0.05}
{"conformer": "4", "shape": "O1-C2-O3-C4 -3°; C2-O3-C4-Cl5 -85°; O1-C2-C6-C7 -3°; C9-C10-C11-C12 38°", "energy_above_the_lowest_kcal_per_mol": 0.07}
{"conformer": "5", "shape": "O1-C2-O3-C4 1°; C2-O3-C4-Cl5 178°; O1-C2-C6-C7 0°; C9-C10-C11-C12 -39°", "energy_above_the_lowest_kcal_per_mol": 1.43}